# Reaction energies, computed (isolated molecules, 298.15 K, ±0.019 to 0.04 eV)

reaction	heat of reaction (eV)	Gibbs energy of reaction (eV)	log10 K
O=CCC=C[N+](=O)[O-] + C = C=C[N+](=O)[O-] + CCC=O	0.142	0.052	-0.9
O=CCC=C[N+](=O)[O-] + Cl = O=CCC(Cl)C[N+](=O)[O-]	-0.662	-0.184	3.1
O=CCC=C[N+](=O)[O-] + ClCl = O=CC(Cl)C=C[N+](=O)[O-] + Cl	-1.098	-1.088	18.4
O=CCC=C[N+](=O)[O-] + O = O=[N+]([O-])C=CCC(O)O	-0.392	0.100	-1.7
O=CCC=C[N+](=O)[O-] + CO = COC(O)CC=C[N+](=O)[O-]	-0.593	-0.052	0.9
O=CCC=C[N+](=O)[O-] + [H][H] = O=CCCC[N+](=O)[O-]	-1.411	-1.030	17.4
O=CCC=C[N+](=O)[O-] + CN = CN=CCC=C[N+](=O)[O-] + O	-0.247	-0.201	3.4
O=CCC=C[N+](=O)[O-] + BrBr = O=CCC(Br)C(Br)[N+](=O)[O-]	-0.992	-0.483	8.2
CC(=O)c1cc[nH]c1 + [H][H] = CC(O)c1cc[nH]c1	-0.424	-0.047	0.8
CC(=O)c1cc[nH]c1 + O = CC(O)(O)c1cc[nH]c1	-0.029	0.482	-8.1
CC(=O)c1cc[nH]c1 + C#N = CC(O)(C#N)c1cc[nH]c1	-0.317	0.176	-3.0
CC(=O)c1cc[nH]c1 + CN = CN=C(C)c1cc[nH]c1 + O	0.110	0.184	-3.1
CC(=O)c1cc[nH]c1 + NO = CC(=NO)c1cc[nH]c1 + O	-0.426	-0.338	5.7
CC(=O)c1cc[nH]c1 + ClCl = O=C(CCl)c1cc[nH]c1 + Cl	-1.074	-1.052	17.8
CC(=O)c1cc[nH]c1 + ClCl = CC(=O)c1c[nH]cc1Cl + Cl	-1.114	-1.080	18.3
CC(=O)c1cc[nH]c1 + C = CC + O=Cc1cc[nH]c1	0.398	0.375	-6.3
CCC1CCCC(C(=O)OC)N1 + ClCl = CCC1CCC(Cl)C(C(=O)OC)N1 + Cl	-1.337	-1.320	22.3
CCC1CCCC(C(=O)OC)N1 + C = CCC1CCCC(C)N1 + COC=O	0.319	0.224	-3.8
CCC1CCCC(C(=O)OC)N1 + ClCl = CCC1CCCC(Cl)(C(=O)OC)N1 + Cl	-1.535	-1.509	25.5
CCC1CCCC(C(=O)OC)N1 + O = CCC1CCCC(C(=O)O)N1 + CO	0.223	0.174	-2.9
COC(=O)c1ccncc1F + C = COC=O + Cc1ccncc1F	0.160	0.044	-0.7
COC(=O)c1ccncc1F + O[N+](=O)[O-] = COC(=O)c1cc([N+](=O)[O-])ncc1F + O	-1.158	-1.100	18.6
COC(=O)c1ccncc1F + ClCl = COC(=O)c1ccnc(Cl)c1F + Cl	-1.221	-1.200	20.3
COC(=O)c1ccncc1F + ClCl = COC(=O)c1c(F)cncc1Cl + Cl	-1.070	-1.063	18.0
COC(=O)c1ccncc1F + O = CO + O=C(O)c1ccncc1F	0.235	0.180	-3.0
COC(=O)c1ccncc1F + ClCl = O=C(OCCl)c1ccncc1F + Cl	-1.187	-1.156	19.5
COC(=O)c1ccncc1F + O[N+](=O)[O-] = COC(=O)c1ccnc([N+](=O)[O-])c1F + O	-0.955	-0.906	15.3
[N-]=[N+]=NCC(=O)NCc1ccccc1 + O = NCc1ccccc1 + [N-]=[N+]=NCC(=O)O	0.394	0.306	-5.2
[N-]=[N+]=NCC(=O)NCc1ccccc1 + O[N+](=O)[O-] = [N-]=[N+]=NCC(=O)NCc1ccc([N+](=O)[O-])cc1 + O	-1.321	-1.250	21.1
[N-]=[N+]=NCC(=O)NCc1ccccc1 + ClCl = [N-]=[N+]=NC(Cl)C(=O)NCc1ccccc1 + Cl	-1.169	-1.113	18.8
[N-]=[N+]=NCC(=O)NCc1ccccc1 + ClCl = [N-]=[N+]=NCC(=O)NCc1ccccc1Cl + Cl	-1.320	-1.279	21.6
[N-]=[N+]=NCC(=O)NCc1ccccc1 + O[N+](=O)[O-] = [N-]=[N+]=NCC(=O)NCc1ccccc1[N+](=O)[O-] + O	-1.265	-1.172	19.8
[N-]=[N+]=NCC(=O)NCc1ccccc1 + C = CNC(=O)CN=[N+]=[N-] + Cc1ccccc1	0.175	0.000	-0.0
[N-]=[N+]=NCC(=O)NCc1ccccc1 + ClCl = [N-]=[N+]=NCC(=O)NCc1cccc(Cl)c1 + Cl	-1.277	-1.244	21.0
[N-]=[N+]=NCC(=O)NCc1ccccc1 + C = CC(=O)NCc1ccccc1 + CN=[N+]=[N-]	0.162	0.022	-0.4
C=CC(C)CF + [H][H] = CCC(C)CF	-1.304	-0.925	15.6
C=CC(C)CF + C=CC=C = CC(CF)C1CC=CCC1	-1.661	-1.007	17.0
C=CC(C)CF + O = CC(CF)CCO	-0.378	0.133	-2.2
C=CC(C)CF + C = C=CCCF + CC	0.184	0.144	-2.4
C=CC(C)CF + Br = CC(Br)C(C)CF	-0.849	-0.367	6.2
C=CC(C)CF + Cl = CC(CF)CCCl	-0.616	-0.143	2.4
C=CC(C)CF + Cl = CC(Cl)C(C)CF	-0.769	-0.291	4.9
C=CC(C)CF + C = C=C + CC(C)CF	0.204	0.177	-3.0